**Conformers of O=CCN(C=O)Cc1ccccc1, calculated (isolated molecules, atoms numbered as in the SMILES, hydrogens last, ±0.004 eV)**

conformer: shape | energy above the lowest (eV)
- 1: O1-C2-C3-N4 1°; C2-C3-N4-C5 102°; C3-N4-C5-O6 3°; C3-N4-C7-C8 -62°; N4-C7-C8-C9 -53° | 0.000
- 2: O1-C2-C3-N4 -150°; C2-C3-N4-C5 -92°; C3-N4-C5-O6 -1°; C3-N4-C7-C8 -63°; N4-C7-C8-C9 106° | 0.043
- 3: O1-C2-C3-N4 3°; C2-C3-N4-C5 -115°; C3-N4-C5-O6 -174°; C3-N4-C7-C8 66°; N4-C7-C8-C9 -116° | 0.049
- 4: O1-C2-C3-N4 3°; C2-C3-N4-C5 -116°; C3-N4-C5-O6 -175°; C3-N4-C7-C8 63°; N4-C7-C8-C9 -119° | 0.049
- 5: O1-C2-C3-N4 -134°; C2-C3-N4-C5 -105°; C3-N4-C5-O6 2°; C3-N4-C7-C8 65°; N4-C7-C8-C9 58° | 0.057